## Effects of one substituent (computed, gas phase, 298.15 K, ±0.6 kcal/mol)

### Bond dissociation enthalpy

substituent	molecule	product	bond dissociation enthalpy (kcal/mol)
ethynyl	C#CCOCOCCOC	C#CCOCO[CH]COC + [H]	94.9
H	COCCOCOC	COC[CH]OCOC + [H]	95.6
methylsulfinyl	COCCOCOCS(C)=O	COC[CH]OCOCS(C)=O + [H]	96.3
4-pyridyl	COCCOCOCc1ccncc1	COC[CH]OCOCc1ccncc1 + [H]	96.6
4-fluorophenyl	COCCOCOCc1ccc(F)cc1	COC[CH]OCOCc1ccc(F)cc1 + [H]	95.5
acetyl	COCCOCOCC(C)=O	COC[CH]OCOCC(C)=O + [H]	96.5

### Condensation of the acid with methylamine with CN

substituent	molecule	product	reaction enthalpy (kcal/mol)
4-methylphenyl	Cc1ccc(COC(=O)O)cc1	CNC(=O)OCc1ccc(C)cc1 + O	-8.9
allyl	C=CCCOC(=O)O	C=CCCOC(=O)NC + O	-8.8
trifluoromethyl	O=C(O)OCC(F)(F)F	CNC(=O)OCC(F)(F)F + O	-10.3
difluoromethyl	O=C(O)OCC(F)F	CNC(=O)OCC(F)F + O	-10.1
phenoxy	O=C(O)OCOc1ccccc1	CNC(=O)OCOc1ccccc1 + O	-9.5
carbamoyl	NC(=O)COC(=O)O	CNC(=O)OCC(N)=O + O	-9.4
chloro	O=C(O)OCCl	CNC(=O)OCCl + O	-8.7
dimethylamino	CN(C)COC(=O)O	CNC(=O)OCN(C)C + O	-8.9
formyl	O=CCOC(=O)O	CNC(=O)OCC=O + O	-9.8
4-methoxyphenyl	COc1ccc(COC(=O)O)cc1	CNC(=O)OCc1ccc(OC)cc1 + O	-8.8
2-furyl	O=C(O)OCc1ccco1	CNC(=O)OCc1ccco1 + O	-9.1
hydroxy	O=C(O)OCO	CNC(=O)OCO + O	-9.7

### Deprotonation enthalpy

substituent	molecule	product	deprotonation enthalpy (kcal/mol)
4-chlorophenyl	O=C(Cc1ccc(Cl)cc1)SCCl	O=C([CH-]c1ccc(Cl)cc1)SCCl	332.9
allyl	C=CCCC(=O)SCCl	C=CC[CH-]C(=O)SCCl	348.5
trimethylsilyl	C[Si](C)(C)CC(=O)SCCl	C[Si](C)(C)[CH-]C(=O)SCCl	345.2
difluoromethyl	O=C(CC(F)F)SCCl	O=C([CH-]C(F)F)SCCl	337.2
acetyl	CC(=O)CC(=O)SCCl	CC(=O)[CH-]C(=O)SCCl	328.2
4-fluorophenyl	O=C(Cc1ccc(F)cc1)SCCl	O=C([CH-]c1ccc(F)cc1)SCCl	335.3
carboxy	O=C(O)CC(=O)SCCl	O=C(O)[CH-]C(=O)SCCl	321.1
fluoro	O=C(CF)SCCl	O=C([CH-]F)SCCl	349.6
H	CC(=O)SCCl	[CH2-]C(=O)SCCl	352.6